Distorted molecules: calculated positions (Å) and forces (eV/Å, ±0.009); atoms in the order of the SMILES, hydrogens last

**FC(F)C[SiH2]Br**

Energy above the relaxed shape: 2.848 eV

11
positions, forces
F -1.053 1.559 -0.826 2.007 -1.063 1.954
C 0.075 1.334 0.071 4.144 0.350 -10.463
F 1.020 2.307 -0.360 -1.341 -0.196 0.899
C 0.802 0.043 -0.163 -14.140 2.363 -10.480
Si -0.585 -1.241 -0.002 2.690 -2.602 0.317
Br -1.138 -1.399 2.091 -0.632 0.339 0.843
H -0.181 1.511 0.947 -2.669 1.917 7.865
H 0.978 -0.046 -1.339 -0.023 0.480 2.365
H 1.521 -0.165 0.287 11.139 -2.833 7.445
H -1.733 -1.302 -0.888 -0.103 0.335 -0.200
H 0.301 -2.539 -0.031 -1.074 0.908 -0.545

Bond to hydrogen, length, relaxed length, force on H away from its neighbour:
C2–H7 0.930 1.088 8.511
C4–H8 1.192 1.093 -2.372
C4–H9 0.873 1.091 13.681
Si5–H10 1.451 1.467 0.189
Si5–H11 1.572 1.469 -1.345

**CC[C@H]1CC[C@@H]([N+](=O)[O-])C1=O**

Energy above the relaxed shape: 0.501 eV

22
positions, forces
C 1.516 -0.583 -2.493 -1.703 1.136 1.749
C 1.548 -0.584 -0.950 -2.800 -1.577 -0.658
C 0.524 0.379 -0.363 1.002 1.265 0.766
C -0.942 0.164 -0.613 -0.500 -0.480 0.904
C -1.703 0.833 0.559 -0.159 -3.231 0.453
C -0.825 0.626 1.779 1.123 0.977 0.067
N -1.128 -0.642 2.464 -0.924 0.757 2.136
O -1.642 -0.576 3.599 0.584 -0.027 -1.303
O -0.874 -1.669 1.882 0.235 -0.799 -0.605
C 0.658 0.494 1.183 -2.939 -0.331 -1.738
O 1.632 0.462 1.830 1.931 0.029 1.267
H 1.786 0.405 -2.857 -0.145 -0.026 -0.213
H 0.518 -0.888 -2.821 0.130 0.334 -0.174
H 2.176 -1.288 -2.836 1.716 -1.580 -1.015
H 2.499 -0.362 -0.610 1.863 0.517 0.828
H 1.262 -1.605 -0.552 0.484 0.895 -0.517
H 0.780 1.400 -0.712 -0.022 -0.199 0.092
H -1.157 -0.892 -0.582 -0.082 -0.449 -0.145
H -1.282 0.559 -1.536 -0.214 0.306 -0.929
H -1.787 1.832 0.404 -0.226 3.027 -0.480
H -2.731 0.435 0.721 0.770 0.171 -0.230
H -0.856 1.452 2.512 -0.124 -0.717 -0.254

Bond to hydrogen, length, relaxed length, force on H away from its neighbour:
C1–H12 1.087 1.090 0.012
C1–H13 1.094 1.091 -0.160
C1–H14 1.025 1.088 2.532
C2–H15 1.034 1.090 2.097
C2–H16 1.133 1.092 -1.111
C3–H17 1.109 1.098 -0.217
C4–H18 1.078 1.088 0.452
C4–H19 1.060 1.087 0.992
C5–H20 1.014 1.091 3.073
C5–H21 1.114 1.088 -0.805
C6–H22 1.105 1.084 -0.701

**Cc1ccc(C#CCF)cc1**

Energy above the relaxed shape: 6.634 eV

20
positions, forces
C 3.289 -1.796 0.613 1.853 6.924 5.823
C 2.144 -1.066 0.371 -8.711 3.793 0.276
C 1.424 -0.980 -0.835 2.668 -1.704 -0.424
C 0.186 -0.406 -0.968 5.362 -3.564 -9.817
C -0.431 0.123 -0.044 -4.970 4.196 7.211
C -1.592 0.774 -0.339 -2.867 1.764 -0.070
C -2.572 1.484 -0.360 -5.162 0.898 -0.765
C -4.132 2.087 -0.538 0.836 -11.072 -2.354
F -4.557 1.791 -2.232 1.027 0.811 4.407
C -0.034 0.213 1.296 5.622 -2.746 -2.405
C 1.316 -0.360 1.391 -0.176 -0.830 3.385
H 3.843 -1.142 1.487 -1.015 -2.026 -1.613
H 3.185 -2.696 0.885 -0.618 -6.774 1.785
H 3.831 -1.573 -0.137 4.545 0.227 -5.462
H 1.836 -1.415 -1.760 0.067 0.141 0.537
H -0.070 -0.268 -2.083 -0.356 -0.350 2.076
H -3.966 3.005 -0.493 0.219 8.034 0.134
H -5.013 1.546 0.085 2.496 1.406 -1.764
H -0.523 0.785 2.017 -0.599 0.424 1.114
H 1.677 -0.464 2.499 -0.222 0.444 -2.075

Bond to hydrogen, length, relaxed length, force on H away from its neighbour:
C1–H12 1.224 1.088 -2.693
C1–H13 0.946 1.090 7.026
C1–H14 0.952 1.089 6.945
C3–H15 1.102 1.082 -0.481
C4–H16 1.152 1.081 -1.972
C8–H17 0.934 1.089 7.942
C8–H18 1.207 1.090 -3.362
C10–H19 1.042 1.081 1.284
C11–H20 1.170 1.082 -2.073

**COP(=O)(/C=C\O)OC**

Energy above the relaxed shape: 7.410 eV

18
positions, forces
C 0.385 1.997 0.835 -2.646 12.571 7.546
O 0.841 0.930 0.692 7.712 -16.968 -4.072
P 0.038 -0.357 -0.113 1.758 7.333 -4.887
O -0.433 0.596 -1.391 0.652 -4.546 3.653
C -1.192 -0.890 0.918 -1.430 -2.859 1.853
C -2.522 -0.846 0.469 4.756 0.310 2.889
O -2.718 -0.132 -0.524 -6.852 0.789 -1.839
O 1.199 -1.393 -0.476 -0.901 1.489 0.907
C 2.327 -0.872 -1.361 3.708 -8.875 9.311
H 0.056 2.642 0.164 -1.163 2.260 -4.076
H 0.953 2.714 1.635 0.353 -1.149 -1.947
H -0.308 1.884 1.554 -4.467 0.486 2.397
H -0.932 -1.425 1.868 -0.238 0.485 -1.107
H -3.364 -1.123 1.079 -0.220 -0.266 -0.082
H -2.125 0.082 -1.199 3.309 0.745 -1.451
H 2.960 -0.320 -0.752 0.770 1.783 0.178
H 2.925 -2.110 -1.398 -1.379 3.952 -0.332
H 1.902 -0.771 -2.161 -3.721 2.460 -8.939

Bond to hydrogen, length, relaxed length, force on H away from its neighbour:
C1–H10 0.987 1.086 4.635
C1–H11 1.215 1.085 -1.795
C1–H12 1.005 1.090 4.741
C5–H13 1.121 1.079 -1.225
C6–H14 1.076 1.083 0.194
O7–H15 0.924 0.985 3.358
C9–H16 1.037 1.088 1.523
C9–H17 1.375 1.084 -4.148
C9–H18 0.911 1.086 9.853

**COC(=O)/C=C\C=C\Br**

Energy above the relaxed shape: 7.868 eV

16
positions, forces
C -0.933 2.111 2.319 -12.496 -2.774 0.287
O -0.852 0.901 1.927 2.457 -9.344 0.765
C -0.460 0.508 0.587 -1.452 -9.640 13.796
O -0.278 1.373 -0.014 2.915 11.449 -12.339
C -0.055 -0.947 0.699 -3.221 2.906 3.443
C 0.439 -1.508 -0.296 2.370 0.316 -9.194
C 0.711 -0.767 -1.785 4.159 -19.451 0.250
C 1.168 -1.831 -2.786 -1.880 5.531 3.098
Br 1.510 -1.090 -4.508 0.021 -0.716 0.231
H -1.920 2.297 1.559 1.169 1.688 1.731
H -0.463 2.817 2.043 7.888 8.499 -3.520
H -1.448 2.286 3.235 0.327 -0.535 1.115
H -0.324 -1.591 1.523 -0.274 0.788 0.478
H 0.469 -2.523 -0.459 0.702 -2.271 0.439
H 0.483 0.083 -1.690 -2.602 12.322 -0.525
H 1.289 -2.922 -2.604 -0.085 1.232 -0.057

Bond to hydrogen, length, relaxed length, force on H away from its neighbour:
C1–H10 1.260 1.087 -1.711
C1–H11 0.892 1.085 11.973
C1–H12 1.065 1.085 0.713
C5–H13 1.080 1.079 -0.037
C6–H14 1.028 1.086 2.192
C7–H15 0.885 1.079 12.446
C8–H16 1.113 1.080 -1.227

**COS(=O)(=O)c1cccc([S@](C)=O)c1**

Energy above the relaxed shape: 1.406 eV

24
positions, forces
C 2.743 1.459 1.465 -0.028 0.029 0.026
O 1.852 2.504 1.026 0.036 0.008 0.003
S 0.309 2.279 1.264 -0.016 -0.043 -0.016
O 0.125 1.634 2.520 -0.004 0.017 -0.006
O -0.292 3.528 0.965 0.007 -0.005 0.012
C -0.109 1.134 -0.006 0.000 0.052 0.066
C -0.470 1.620 -1.260 0.035 1.005 0.036
C -0.776 0.720 -2.274 0.142 5.046 0.397
C -0.674 -0.508 -1.874 -2.428 -7.684 -8.601
C -0.373 -1.108 -0.768 1.304 -0.246 4.785
S -0.268 -2.867 -0.432 -0.025 -0.118 -0.202
C -2.016 -3.083 -0.056 0.020 0.036 0.001
O 0.452 -3.013 0.852 -0.084 0.122 -0.134
C -0.059 -0.230 0.259 0.272 -0.158 0.939
H 2.570 1.243 2.515 0.006 -0.002 -0.018
H 2.597 0.565 0.863 0.001 -0.017 -0.009
H 3.740 1.854 1.310 0.000 0.004 -0.003
H -0.512 2.686 -1.424 0.037 0.070 0.093
H -1.054 1.087 -3.252 0.012 -0.410 0.042
H -0.935 -1.353 -2.827 0.670 2.176 2.540
H -2.268 -2.429 0.776 0.006 -0.008 0.005
H -2.607 -2.846 -0.938 0.002 0.010 -0.024
H -2.147 -4.126 0.221 0.015 0.009 -0.010
H 0.214 -0.613 1.234 0.019 0.106 0.079

Bond to hydrogen, length, relaxed length, force on H away from its neighbour:
C1–H15 1.086 1.086 -0.018
C1–H16 1.088 1.088 0.019
C1–H17 1.084 1.084 0.002
C7–H18 1.079 1.079 0.054
C8–H19 1.081 1.081 -0.180
C9–H20 1.300 1.083 -3.411
C12–H21 1.088 1.088 -0.002
C12–H22 1.088 1.088 0.021
C12–H23 1.087 1.087 -0.013
C14–H24 1.083 1.083 0.038